## Computed electron affinities of radicals (isolated molecules, 298.15 K, machine-learned potential, ±0.5 kcal/mol)

radical: anion, electron affinity (kcal/mol)
- C=C([CH]C#N)C1CO1: C=C([CH-]C#N)C1CO1, 43.8
- C=C([CH]C(=O)O)C1CO1: C=C([CH-]C(=O)O)C1CO1, 46.6
- C=C(CC([O])=O)C1CO1: C=C(CC(=O)[O-])C1CO1, 84.4